Computed enthalpies of isomers (isolated molecules, 298.15 K, machine-learned potential, ±0.009 eV)

C4H3BrClN5O3

| isomer | enthalpy above the lowest of these (eV) |
| --- | --- |
| O=C(O/C=N\O)[C@@H](Cl)n1nnnc1Br | 0.000 |
| O=C(O/C=N/O)[C@@H](Cl)n1nnnc1Br | 0.073 |

C5H8N2O2

| isomer | enthalpy above the lowest of these (eV) |
| --- | --- |
| N#C[C@@](N)(O)C[C@H]1CO1 | 0.000 |
| N#C[C@@](N)(O)C[C@@H]1CO1 | 0.026 |